**Bond strengths of CN(C)c1cnco1 (calculated, gas phase, 298.15 K, machine-learned potential, ±0.5 kcal/mol)**

bond: radicals formed | bond dissociation enthalpy (kcal/mol)
C-N: [CH3] + C[N]c1cnco1 | 63.2
C-H: [CH2]N(C)c1cnco1 + [H] | 93.4
C-N: C[N]C + [c]1cnco1 | 105.5
C-H: CN(C)c1cn[c]o1 + [H] | 118.4
C-H: CN(C)c1[c]nco1 + [H] | 119.6